Computed isomers of C12H16ClNO2 (isolated molecules, 298.15 K, from a machine-learned potential, ±0.3 kcal/mol):

| isomer | relative enthalpy (kcal/mol) |
| --- | --- |
| N#C[C@@H]1CO[C@@H]2CC[C@H]3CC[C@H](O)[C@@]3(Cl)[C@H]12 | 0.0 |
| N#C[C@@H]1CO[C@@H]2CC[C@@H]3CC[C@@H](O)[C@]3(Cl)[C@H]12 | 2.1 |
| N#C[C@@H]1CO[C@@H]2CC[C@H]3CC[C@@H](O)[C@@]3(Cl)[C@H]12 | 2.5 |
| N#C[C@@H]1CO[C@@H]2CC[C@@H]3CC[C@@H](O)[C@@]3(Cl)[C@@H]12 | 10.6 |